Castle cut from calcium oxide, Ca27O27, calculated

Root-mean-square spreads of the atoms along three axes (Å): as cut 4.8 × 3.8 × 2.9, relaxed 4.7 × 2.6 × 1.9

Energy released: 30.6 eV, ±2%

---

Heart cut from copper, Cu40, heated, 1.5 ps at each temperature

temperature (K),bonds left from before heating,pieces,outcome
300,100%,1,bends but holds
700,96%,1,bends but holds
1100,82%,1,rearranges
1600,61%,1,loses its order and draws into a ball
2200,39%,1,loses its order

---

Heart cut from silicon, H36Si30, heated, 1.5 ps at each temperature

temperature (K)  bonds left from before heating  pieces  outcome
300              100%                            1       holds its shape
700              100%                            1       holds its shape
1100             100%                            1       holds its shape
1600             100%                            1       holds its shape
2200             97%                             1       holds its shape